Enthalpies of homolysis (calculated, isolated molecules, 298.15 K, from a machine-learned potential, ±0.02 eV)

C=CC1CN1[N+](=O)[O-]:

bond: radicals formed | enthalpy of homolysis (eV)
C-H: [CH]=CC1CN1[N+](=O)[O-] + [H] | 4.882
C-H: C=[C]C1CN1[N+](=O)[O-] + [H] | 4.753
C-C: [CH]=C + O=[N+]([O-])N1[CH]C1 | 4.745
C-H: C=CC1[CH]N1[N+](=O)[O-] + [H] | 4.628
C-H: C=C[C]1CN1[N+](=O)[O-] + [H] | 4.126
N-N: C=CC1C[N]1 + O=[N+][O-] | 1.804

C=CCC1CN1C(=C)C:

C-H: [CH]=C(C)N1CC1CC=C + [H] | 4.930
C-H: [CH]=CCC1CN1C(=C)C + [H] | 4.816
C-H: C=[C]CC1CN1C(=C)C + [H] | 4.710
C-H: C=CC[C]1CN1C(=C)C + [H] | 4.561
C-H: C=CCC1[CH]N1C(=C)C + [H] | 4.533
C-C: C=[C]N1CC1CC=C + [CH3] | 4.307
C-C: [CH]=C + [CH2]C1CN1C(=C)C | 4.285
C-N: C=CCC1C[N]1 + C=[C]C | 4.041
C-H: [CH2]C(=C)N1CC1CC=C + [H] | 3.897
C-H: C=C[CH]C1CN1C(=C)C + [H] | 3.685
C-C: [CH2]C=C + C=C(C)N1[CH]C1 | 3.565

C=CCC1CN1C1CC1:

C-H: [CH]=CCC1CN1C1CC1 + [H] | 4.815
C-H: C=CCC1CN1C1[CH]C1 + [H] | 4.726
C-H: C=[C]CC1CN1C1CC1 + [H] | 4.679
C-H: C=CCC1[CH]N1C1CC1 + [H] | 4.536
C-H: C=CC[C]1CN1C1CC1 + [H] | 4.525
C-H: C=CCC1CN1[C]1CC1 + [H] | 4.433
C-C: [CH]=C + [CH2]C1CN1C1CC1 | 4.283
C-N: C=CCC1C[N]1 + [CH]1CC1 | 3.879
C-H: C=C[CH]C1CN1C1CC1 + [H] | 3.683
C-C: [CH2]C=C + [CH]1CN1C1CC1 | 3.559

C=CCC1CN1CC#N:

C-C: [CH2]N1CC1CC=C + [C]#N | 4.971
C-H: [CH]=CCC1CN1CC#N + [H] | 4.822
C-H: C=[C]CC1CN1CC#N + [H] | 4.699
C-H: C=CC[C]1CN1CC#N + [H] | 4.580
C-H: C=CCC1[CH]N1CC#N + [H] | 4.570
C-C: [CH]=C + [CH2]C1CN1CC#N | 4.283
C-H: C=CCC1CN1[CH]C#N + [H] | 3.792
C-H: C=C[CH]C1CN1CC#N + [H] | 3.733
C-C: [CH2]C=C + N#CCN1[CH]C1 | 3.580
C-N: C=CCC1C[N]1 + [CH2]C#N | 3.102